Molecules in contact, calculated (gas phase, best geometry found, against the relaxed molecules far apart, ±0.004 eV)

| pair | interaction energy (eV) |
| --- | --- |
| CC/C=N/C[SiH3] with Fc1ccccc1 (fluorobenzene) | -0.184 |